Computed positions (pm) and forces (nN, ±0.014), distorted molecules. Atoms in the order of the SMILES, hydrogens last

# C[C@@H](O)C=O

Energy above the relaxed shape: 152 zJ

atom	x (pm)	y (pm)	z (pm)	Fx (nN)	Fy (nN)	Fz (nN)
C1	32.8	71.4	87.2	11.388	2.508	0.333
C2	27.2	1.9	-41.4	-2.369	-1.316	-2.060
O3	106.0	-113.6	-49.8	0.141	0.475	0.395
C4	-118.9	-33.4	-52.3	-0.277	-0.706	-1.293
O5	-156.3	-147.0	-68.9	-0.196	-0.142	0.173
H6	159.5	101.8	94.3	-5.128	-1.176	-0.102
H7	28.7	13.7	173.7	-1.452	-1.786	2.053
H8	-4.2	168.6	93.3	-2.138	1.997	0.020
H9	49.2	68.6	-125.8	0.130	0.157	0.383
H10	45.3	-186.6	-67.4	-0.122	-0.018	0.010
H11	-190.4	49.9	-43.7	0.023	0.007	0.089

# Cc1ccc(N2C[C@@H]2Br)cc1

Energy above the relaxed shape: 577 zJ

atom	x (pm)	y (pm)	z (pm)	Fx (nN)	Fy (nN)	Fz (nN)
C1	-253.8	-203.4	122.9	-2.498	-5.469	8.697
C2	-151.8	-112.4	79.5	3.751	2.592	-0.227
C3	-154.8	-73.1	-58.1	2.754	0.123	4.283
C4	-59.8	12.4	-105.6	-1.954	2.911	-4.791
C5	27.8	76.6	-17.9	-0.462	-5.392	-1.746
N6	115.5	160.1	-71.0	7.500	6.463	-4.353
C7	267.6	155.7	-58.2	3.304	6.227	12.815
C8	214.7	131.9	-177.2	-6.141	6.505	-3.776
Br9	230.0	257.1	-319.1	-0.007	1.110	-0.651
C10	45.4	30.8	109.1	-9.044	-4.948	-0.560
C11	-50.1	-55.8	171.8	-1.450	-0.993	-5.840
H12	-213.2	-274.4	222.9	-1.337	3.339	-4.049
H13	-339.4	-148.4	173.7	1.164	-1.109	-1.388
H14	-293.7	-288.5	64.0	0.610	1.840	-0.757
H15	-222.4	-112.7	-125.7	-2.250	-1.485	-1.423
H16	-71.5	48.5	-221.2	1.102	-1.360	4.785
H17	325.0	259.0	-20.4	-2.817	-4.347	-2.284
H18	292.8	74.7	6.4	1.170	-1.184	0.125
H19	217.4	48.2	-223.8	0.024	-9.273	-3.771
H20	108.0	76.6	165.7	6.888	4.259	5.618
H21	-39.9	-88.4	275.5	-0.305	0.192	-0.711

# N#CCN[C@@H](C(=O)O)c1ccc(C#N)cc1

Energy above the relaxed shape: 49 zJ

atom	x (pm)	y (pm)	z (pm)	Fx (nN)	Fy (nN)	Fz (nN)
N1	-413.6	-135.8	137.9	0.097	0.158	-0.385
C2	-376.8	-94.0	36.3	0.093	0.034	0.354
C3	-318.8	-41.2	-89.1	0.334	0.605	0.380
N4	-187.8	21.3	-75.3	2.313	-1.075	2.127
C5	-85.4	-63.9	-4.5	-1.536	-1.519	-1.441
C6	-54.2	-184.8	-96.9	0.348	2.393	-0.824
O7	-83.4	-192.0	-212.5	-1.106	-0.018	-1.100
O8	23.6	-271.8	-38.6	1.239	-1.458	2.707
C9	41.1	12.2	22.1	-0.304	0.771	-1.091
C10	98.6	12.5	146.9	-0.987	-0.869	1.388
C11	212.3	84.5	173.6	1.243	1.000	-1.875
C12	272.4	158.6	71.1	-2.044	-0.696	-0.843
C13	388.0	235.3	95.4	4.766	2.724	0.826
N14	487.3	297.2	113.7	-3.562	-2.123	-0.601
C15	212.4	159.9	-57.1	2.279	1.631	0.213
C16	99.8	88.1	-80.4	-1.477	-1.510	0.278
H17	-384.1	34.8	-130.5	-0.421	-0.111	-0.081
H18	-311.1	-122.8	-159.6	0.033	-0.192	-0.335
H19	-190.3	104.6	-17.1	-0.810	0.099	-0.375
H20	-119.7	-109.3	90.2	-0.234	0.576	-0.316
H21	47.0	-343.6	-98.1	-0.210	0.089	-0.527
H22	51.9	-42.7	227.8	0.065	-0.034	-0.211
H23	260.0	84.7	267.6	0.338	-0.146	1.611
H24	256.4	220.5	-137.3	-0.190	-0.526	0.727
H25	54.6	85.2	-177.4	-0.271	0.192	-0.607